## Electron affinities of radicals (computed, gas phase, 298.15 K, machine-learned potential, ±2 kJ/mol)

{"radical": "CCCNC(=O)N[CH]C#N", "anion": "CCCNC(=O)N[CH-]C#N", "electron_affinity_kj_per_mol": 133.6}
{"radical": "[NH]CNC[N+](=O)[O-]", "anion": "[NH-]CNC[N+](=O)[O-]", "electron_affinity_kj_per_mol": 153.9}
{"radical": "C#CC(C[CH]C(=O)OC)COC", "anion": "C#CC(C[CH-]C(=O)OC)COC", "electron_affinity_kj_per_mol": 176.1}
{"radical": "[CH2]C(=O)NN1CCC([N+](=O)[O-])CC1", "anion": "[CH2-]C(=O)NN1CCC([N+](=O)[O-])CC1", "electron_affinity_kj_per_mol": 198.9}
{"radical": "CC(=O)[N]N1CCC([N+](=O)[O-])CC1", "anion": "CC(=O)[N-]N1CCC([N+](=O)[O-])CC1", "electron_affinity_kj_per_mol": 222.2}
{"radical": "[S]c1ccc(S)nc1", "anion": "[S-]c1ccc(S)nc1", "electron_affinity_kj_per_mol": 254.2}
{"radical": "[S]c1ccc(S)cn1", "anion": "[S-]c1ccc(S)cn1", "electron_affinity_kj_per_mol": 265.1}
{"radical": "CCC[N]C(=O)NCC#N", "anion": "CCC[N-]C(=O)NCC#N", "electron_affinity_kj_per_mol": 283.1}
{"radical": "CCCNC(=O)[N]CC#N", "anion": "CCCNC(=O)[N-]CC#N", "electron_affinity_kj_per_mol": 294.2}
{"radical": "[C]#CC(CCC(=O)OC)COC", "anion": "[C-]#CC(CCC(=O)OC)COC", "electron_affinity_kj_per_mol": 305.5}
{"radical": "CSN1C(=O)[CH]C(=O)NC1=O", "anion": "CSn1c(=O)[cH-]c(=O)[nH]c1=O", "electron_affinity_kj_per_mol": 340.1}
{"radical": "CSN1C(=O)CC(=O)[N]C1=O", "anion": "CSN1C(=O)CC(=O)[N-]C1=O", "electron_affinity_kj_per_mol": 417.0}